## Enthalpies of isomers (calculated, isolated molecules, 298.15 K)

### C6H13FO (±1.5 kJ/mol)

| isomer | ΔH relative to the lowest isomer listed (kJ/mol) |
| --- | --- |
| COCCCCCF | 63 |
| CC[C@H](F)CCOC | 41 |
| CC(C)(C)COCF | 10 |
| CO[C@H](F)CC(C)C | 9 |
| CC(C)C[C@H](O)CF | 0 |

### C7H8FNS (±0.8 kJ/mol)

| isomer | ΔH relative to the lowest isomer listed (kJ/mol) |
| --- | --- |
| FC[C@H]1N[C@H]1c1cccs1 | 4 |
| FC[C@H]1N[C@@H]1c1cccs1 | 0 |

### C7H12N2O2Si (±0.9 kJ/mol)

| isomer | ΔH relative to the lowest isomer listed (kJ/mol) |
| --- | --- |
| C[Si](C)(C)/C(=N\O)c1cocn1 | 17 |
| C[Si](C)(C)/C(=N/O)c1cocn1 | 0 |

### C7H13FO (±0.8 kJ/mol)

| isomer | ΔH relative to the lowest isomer listed (kJ/mol) |
| --- | --- |
| COC[C@H]1CC[C@H]1CF | 5 |
| COC[C@H]1CC[C@@H]1CF | 0 |

### C11H14BrN (±2 kJ/mol)

| isomer | ΔH relative to the lowest isomer listed (kJ/mol) |
| --- | --- |
| C=CCCC[C@H](Br)c1ccncc1 | 23 |
| C=CC[C@H](Br)CCc1ccncc1 | 12 |
| C=C(C)[C@H](Br)CCc1ccncc1 | 0 |

### C12H15N (±1 kJ/mol)

| isomer | ΔH relative to the lowest isomer listed (kJ/mol) |
| --- | --- |
| Nc1cccc(/C=C\CC2CC2)c1 | 8 |
| Nc1cccc(/C=C/CC2CC2)c1 | 0 |

### C13H17NO (±3 kJ/mol)

| isomer | ΔH relative to the lowest isomer listed (kJ/mol) |
| --- | --- |
| COc1ccc(N2C[C@H]2C2CCC2)cc1 | 307 |
| C=C(CO/C=C\c1ccccc1)N(C)C | 253 |
| C=C[C@H](CN)OC/C=C/c1ccccc1 | 234 |
| C=CN1CCO[C@H](Cc2ccccc2)C1 | 175 |
| Nc1ccc(C[C@H](CC=O)C2CC2)cc1 | 164 |
| CC(C)(C)COCc1ccc(C#N)cc1 | 113 |
| CC(C)c1ccc2cc(N(C)C)oc2c1 | 111 |
| CC(=O)Nc1cccc(CCC2CC2)c1 | 99 |
| CC(C)(C)CC(=O)/N=C/c1ccccc1 | 73 |
| CC(C)c1cccc(/C=C/CC(N)=O)c1 | 40 |
| CC(C)C/C=C/c1cccc(C(N)=O)c1 | 38 |
| O=C(Nc1ccccc1)C1CCCCC1 | 0 |

### C8H13NO3 (±0.9 kJ/mol)

| isomer | ΔH relative to the lowest isomer listed (kJ/mol) |
| --- | --- |
| CC#C[C@H](O)[C@@H](O)CNC(C)=O | 7 |
| CC#C[C@H](O)[C@H](O)CNC(C)=O | 0 |